## Vibrations, calculated (isolated molecules, harmonic)

### CN(C[N+](=O)[O-])C(=O)Cc1ccc(C#N)cc1, C11H11N3O3

Harmonic vibrations (cm^-1): 22, 38, 41, 56, 78, 95, 120, 141, 155, 158, 241, 288, 331, 353, 389, 407, 412, 420, 464, 529, 548, 556, 559, 598, 656, 668, 709, 718, 773, 809, 839, 856, 870, 894, 959, 978, 984, 995, 1042, 1080, 1130, 1146, 1152, 1201, 1214, 1219, 1230, 1274, 1298, 1326, 1346, 1356, 1362, 1408, 1424, 1448, 1454, 1474, 1487, 1502, 1530, 1549, 1612, 1629, 1660, 1745, 2281, 3047, 3065, 3119, 3119, 3121, 3166, 3178, 3195, 3196, 3210, 3213
Zero-point energy: 5.822 eV
Entropy at 298.15 K (vibrations below 60 cm^-1 counted as 60): 535.9 J/(mol K)
Rotational constants (GHz): 0.861, 0.269, 0.234

### CC(C)[C@@H]1O[C@@](O)(/C=N\O)[C@@H]1C(=O)Nc1nccc2ccccc12, C17H19N3O4

Harmonic vibrations (cm^-1): 18, 22, 32, 52, 73, 87, 96, 106, 127, 163, 173, 199, 210, 226, 239, 247, 250, 279, 293, 312, 326, 360, 405, 428, 438, 458, 472, 475, 490, 512, 533, 551, 563, 574, 595, 609, 624, 652, 672, 711, 737, 758, 769, 797, 808, 817, 838, 861, 883, 885, 893, 909, 915, 930, 935, 971, 976, 984, 1005, 1005, 1022, 1038, 1055, 1082, 1086, 1105, 1113, 1158, 1162, 1172, 1183, 1193, 1217, 1238, 1242, 1258, 1266, 1297, 1301, 1311, 1348, 1357, 1373, 1378, 1397, 1401, 1406, 1415, 1425, 1435, 1455, 1486, 1489, 1496, 1505, 1515, 1526, 1527, 1544, 1615, 1634, 1676, 1710, 1739, 3010, 3029, 3032, 3049, 3101, 3114, 3115, 3122, 3146, 3182, 3187, 3194, 3198, 3204, 3206, 3221, 3587, 3600, 3842
Zero-point energy: 9.412 eV
Entropy at 298.15 K (vibrations below 60 cm^-1 counted as 60): 634.9 J/(mol K)
Rotational constants (GHz): 0.396, 0.168, 0.137

### O=C1N[C@@H](OC(F)(F)F)[C@@H]1Br, C4H3BrF3NO2

Harmonic vibrations (cm^-1): 35, 47, 94, 129, 130, 200, 273, 343, 424, 443, 497, 548, 580, 624, 667, 689, 749, 826, 904, 961, 1003, 1070, 1085, 1161, 1171, 1197, 1230, 1267, 1301, 1321, 1392, 1422, 1893, 3127, 3158, 3628
Zero-point energy: 2.206 eV
Entropy at 298.15 K (vibrations below 60 cm^-1 counted as 60): 431.0 J/(mol K)
Rotational constants (GHz): 1.412, 0.409, 0.343

### O=C1N[C@@H](OC(F)(F)F)[C@H]1Br, C4H3BrF3NO2

Harmonic vibrations (cm^-1): 35, 54, 82, 109, 141, 190, 344, 362, 422, 442, 493, 530, 596, 629, 651, 692, 775, 803, 912, 939, 1002, 1030, 1117, 1173, 1184, 1195, 1226, 1272, 1310, 1324, 1395, 1429, 1892, 3112, 3148, 3624
Zero-point energy: 2.209 eV
Entropy at 298.15 K (vibrations below 60 cm^-1 counted as 60): 430.6 J/(mol K)
Rotational constants (GHz): 1.227, 0.502, 0.393